**Electron affinities of radicals, calculated (isolated molecules, 298.15 K, from a machine-learned potential, ±1.9 kJ/mol)**

{"radical": "O=C1C[C](S)C(=O)N1", "anion": "O=C1C[C-](S)C(=O)N1", "electron_affinity_kj_per_mol": 203}
{"radical": "[O]CC1OCOO1", "anion": "[O-]CC1OCOO1", "electron_affinity_kj_per_mol": 217}
{"radical": "O=C1[CH]C(S)C(=O)N1", "anion": "O=C1[CH-]C(S)C(=O)N1", "electron_affinity_kj_per_mol": 245}
{"radical": "O=C1CC([S])C(=O)N1", "anion": "O=C1CC([S-])C(=O)N1", "electron_affinity_kj_per_mol": 277}